Computed reaction enthalpies from bond strengths (isolated molecules, 298.15 K, bond dissociation enthalpies in kJ/mol, machine-learned potential, ±2 kJ/mol)

COc1cc(S(C)(=O)=O)no1 + O (water) -> CO (methanol) + CS(=O)(=O)c1cc(O)on1; broken C-O in COc1cc(S(C)(=O)=O)no1 246.3, O-H in O (water) 496.4; formed C-O in CO (methanol) 384.1, O-H in CS(=O)(=O)c1cc(O)on1 336.6; ΔH 742.7 - 720.7 = 22.0 kJ/mol